**Computed conformers (isolated molecules, atoms numbered as in the SMILES, hydrogens last, ±0.1 kcal/mol)**

C/N=C(/Cl)CC(C)C

conformer,shape,ΔE (kcal/mol)
1,N2-C3-C5-C6 -112°; C3-C5-C6-C7 -177°,0.00
2,N2-C3-C5-C6 -86°; C3-C5-C6-C7 175°,1.31
3,N2-C3-C5-C6 -93°; C3-C5-C6-C7 61°,1.60

C/N=C(\Cl)CC(C)C

conformer,shape,ΔE (kcal/mol)
1,N2-C3-C5-C6 -115°; C3-C5-C6-C7 -178°,0.00
2,N2-C3-C5-C6 -75°; C3-C5-C6-C7 -61°,1.32
3,N2-C3-C5-C6 -88°; C3-C5-C6-C7 -61°,1.90

C/N=C(\Cl)CC=O

conformer,shape,ΔE (kcal/mol)
1,N2-C3-C5-C6 -103°; C3-C5-C6-O7 6°,0.00
2,N2-C3-C5-C6 -114°; C3-C5-C6-O7 -143°,0.00

C/N=C(/Cl)CCF

conformer,shape,ΔE (kcal/mol)
1,N2-C3-C5-C6 -102°; C3-C5-C6-F7 -178°,0.00
2,N2-C3-C5-C6 -90°; C3-C5-C6-F7 -67°,1.80

C/N=C(\Cl)CCF

conformer,shape,ΔE (kcal/mol)
1,N2-C3-C5-C6 119°; C3-C5-C6-F7 -61°,0.00
2,N2-C3-C5-C6 -108°; C3-C5-C6-F7 -178°,0.36

C/N=C(/Cl)CN

conformer,shape,ΔE (kcal/mol)
1,N2-C3-C5-N6 117°; C3-C5-N6-H12 -59°,0.00
2,N2-C3-C5-N6 -98°; C3-C5-N6-H12 72°,2.51